Computed reaction enthalpies from bond strengths (gas phase, 298.15 K, bond dissociation enthalpies in kJ/mol, ±2 kJ/mol):

C=CCC1CC=CCC1 + hydrogen chloride (Cl) -> vinyl chloride (C=CCl) + CC1CC=CCC1: ΔH 30.7 kJ/mol
  broken: C-C in C=CCC1CC=CCC1 421.3, Cl-H in hydrogen chloride (Cl) 431.1
  formed: C-Cl in vinyl chloride (C=CCl) 396.0, C-H in CC1CC=CCC1 425.7

COCC(=O)C=C(O)F + chloromethane (CCl) -> CC(=O)C=C(O)F + COCCl: ΔH -21.5 kJ/mol
  broken: C-C in COCC(=O)C=C(O)F 360.2, C-Cl in chloromethane (CCl) 349.7
  formed: C-C in CC(=O)C=C(O)F 382.4, C-Cl in COCCl 349.0

OCC1C=CC1 + chlorine (ClCl) -> ClC1C=CC1 + OCCl: ΔH -98.3 kJ/mol
  broken: C-C in OCC1C=CC1 327.7, Cl-Cl in chlorine (ClCl) 242.0
  formed: C-Cl in ClC1C=CC1 319.9, C-Cl in OCCl 348.1

CCNC(=O)CF + hydrogen chloride (Cl) -> chloromethane (CCl) + CNC(=O)CF: ΔH 39.3 kJ/mol
  broken: C-C in CCNC(=O)CF 350.9, Cl-H in hydrogen chloride (Cl) 431.1
  formed: C-Cl in chloromethane (CCl) 349.7, C-H in CNC(=O)CF 393.0